Computed reaction enthalpies from bond strengths (isolated molecules, 298.15 K, bond dissociation enthalpies in kJ/mol, from a machine-learned potential, ±3 kJ/mol)

C[Si](C)(C)C(O)Cc1ccc(C(F)(F)F)cc1 + O (water) → C[Si](C)(C)C(O)CO + FC(F)(F)c1ccccc1 (trifluoromethylbenzene): ΔH 60 kJ/mol
  broken: C-C in C[Si](C)(C)C(O)Cc1ccc(C(F)(F)F)cc1 427, O-H in O (water) 496
  formed: C-O in C[Si](C)(C)C(O)CO 390, C-H in FC(F)(F)c1ccccc1 (trifluoromethylbenzene) 473